Electron affinities of radicals, calculated (isolated molecules, 298.15 K, machine-learned potential, ±2 kJ/mol)

radical	anion	electron affinity (kJ/mol)
C=CC([N]C=CC)[Si](C)(C)C	C=CC([N-]C=CC)[Si](C)(C)C	120.0
C=CC([N]C=CC1CCC1)C(C)(C)C	C=CC([N-]C=CC1CCC1)C(C)(C)C	134.2
C=CC([N]C=CC)c1ccco1	C=CC([N-]C=CC)c1ccco1	136.0
C=CC(NC=C[CH]C(C)=O)c1ccncc1	C=CC(NC=C[CH-]C(C)=O)c1ccncc1	136.0
C=CC(NC=C[CH]C(C)=O)C(C)=O	C=CC(NC=C[CH-]C(C)=O)C(C)=O	148.4
C=CC(NC=C[CH]C#N)C(F)F	C=CC(NC=C[CH-]C#N)C(F)F	148.7
C=C[C](NC=CCC(C)=O)C(=O)O	C=C[C-](NC=CCC(C)=O)C(=O)O	168.2
C=C[C](NC=CCC(C)=O)C(C)=O	C=C[C-](NC=CCC(C)=O)C(C)=O	188.2
C=CC([N]C=CCC(C)=O)C(C)=O	C=CC([N-]C=CCC(C)=O)C(C)=O	198.1
C=CC([N]C=CCC(C)=O)c1ccncc1	C=CC([N-]C=CCC(C)=O)c1ccncc1	198.3
[CH2]C(=O)OC(C=C)NC=CC1CO1	C=CC(NC=CC1CO1)OC([CH2-])=O	205.9
C=CC([N]C=CCC#N)C(F)F	C=CC([N-]C=CCC#N)C(F)F	212.5
[CH2]C(=O)CC=CNC(C=C)C(C)=O	C=CC(NC=CCC([CH2-])=O)C(C)=O	225.4
[CH2]C(=O)CC=CNC(C=C)c1ccncc1	C=CC(NC=CCC([CH2-])=O)c1ccncc1	238.1
[CH2]C(=O)C(C=C)NC=CCC(C)=O	C=CC(NC=CCC(C)=O)C([CH2-])=O	244.8
C=CC(NC=C[CH]C(C)=O)C(=O)O	C=CC(NC=C[CH-]C(C)=O)C(=O)O	250.2
C=CC([N]C=CCC(C)=O)C(=O)O	C=CC([N-]C=CCC(C)=O)C(=O)O	250.2
[CH2]C(=O)CC=CNC(C=C)C(=O)O	C=CC(NC=CCC([CH2-])=O)C(=O)O	255.4